Calculated conformers (gas phase, atoms numbered as in the SMILES, hydrogens last, from a machine-learned potential, ±0.4 kJ/mol)

**C=Cc1ccc(C[C@H](C)[C@H]2C[C@@H](CO)C[C@@H]2C(N)=O)s1**

conformer: shape | relative energy (kJ/mol)
1: C1-C2-C3-C4 179°; C5-C6-C7-C8 111°; C6-C7-C8-C9 -62°; C7-C8-C10-C11 177°; C11-C12-C13-O14 -61° | 0.0
2: C1-C2-C3-C4 3°; C5-C6-C7-C8 -128°; C6-C7-C8-C9 -163°; C7-C8-C10-C11 174°; C11-C12-C13-O14 -61° | 3.9
3: C1-C2-C3-C4 178°; C5-C6-C7-C8 -75°; C6-C7-C8-C9 66°; C7-C8-C10-C11 -50°; C11-C12-C13-O14 -63° | 4.3
4: C1-C2-C3-C4 -180°; C5-C6-C7-C8 -121°; C6-C7-C8-C9 -178°; C7-C8-C10-C11 74°; C11-C12-C13-O14 -179° | 5.5
5: C1-C2-C3-C4 179°; C5-C6-C7-C8 -71°; C6-C7-C8-C9 -62°; C7-C8-C10-C11 177°; C11-C12-C13-O14 -180° | 7.2

**C=Cc1ccc(C[C@H](C)[C@@H]2C[C@H](CO)C[C@H]2C(N)=O)s1**

1: C1-C2-C3-C4 -178°; C5-C6-C7-C8 -110°; C6-C7-C8-C9 -173°; C7-C8-C10-C11 48°; C11-C12-C13-O14 -58° | 0.0
2: C1-C2-C3-C4 -179°; C5-C6-C7-C8 -69°; C6-C7-C8-C9 -60°; C7-C8-C10-C11 -55°; C11-C12-C13-O14 179° | 6.3
3: C1-C2-C3-C4 -180°; C5-C6-C7-C8 -90°; C6-C7-C8-C9 61°; C7-C8-C10-C11 -56°; C11-C12-C13-O14 64° | 7.0
4: C1-C2-C3-C4 -179°; C5-C6-C7-C8 -71°; C6-C7-C8-C9 -62°; C7-C8-C10-C11 -174°; C11-C12-C13-O14 -176° | 7.5
5: C1-C2-C3-C4 -6°; C5-C6-C7-C8 109°; C6-C7-C8-C9 -60°; C7-C8-C10-C11 -57°; C11-C12-C13-O14 -178° | 7.6

**C=Cc1ccc(C[C@H](Cl)S(C)(=O)=O)nc1**

1: C1-C2-C3-C4 -4°; C5-C6-C7-C8 124°; C6-C7-C8-Cl9 -65°; C7-C8-S10-C11 179° | 0.0
2: C1-C2-C3-C4 6°; C5-C6-C7-C8 133°; C6-C7-C8-Cl9 -66°; C7-C8-S10-C11 179° | 0.0
3: C1-C2-C3-C4 -162°; C5-C6-C7-C8 131°; C6-C7-C8-Cl9 -65°; C7-C8-S10-C11 180° | 1.6
4: C1-C2-C3-C4 1°; C5-C6-C7-C8 -120°; C6-C7-C8-Cl9 -166°; C7-C8-S10-C11 173° | 4.3

**C=Cc1ccc(CC)c2ncnnc12**

1: C1-C2-C3-C4 -23°; C5-C6-C7-C8 -100° | 0.0
2: C1-C2-C3-C4 -20°; C5-C6-C7-C8 100° | 0.0
3: C1-C2-C3-C4 180°; C5-C6-C7-C8 -102° | 3.8
4: C1-C2-C3-C4 -180°; C5-C6-C7-C8 3° | 5.7